**Enthalpies of homolysis of O=[N+]([O-])c1ncon1, calculated (isolated molecules, 298.15 K, machine-learned potential, ±0.5 kcal/mol)**

bond	radicals formed	enthalpy of homolysis (kcal/mol)
C-H	O=[N+]([O-])c1n[c]on1 + hydrogen atom ([H])	120.7
C-N	O=[N+][O-] + [c]1ncon1	66.4